Computed bonds broken and formed (isolated molecules, 298.15 K, bond dissociation enthalpies in kcal/mol, ±0.5 kcal/mol)

CC#CCC1CC1 + O -> OCC1CC1 + C#CC
Broken: C-C in CC#CCC1CC1 121.3, O-H in O 118.6
Formed: C-O in OCC1CC1 91.9, C-H in C#CC 133.4
ΔH = 239.9 - 225.3 = 14.6 kcal/mol

C#CCC1CCC(C(C)=O)C1 + Br -> C#CCC1CCC(Br)C1 + CC=O
Broken: C-C in C#CCC1CCC(C(C)=O)C1 80.6, Br-H in Br 87.2
Formed: C-Br in C#CCC1CCC(Br)C1 69.8, C-H in CC=O 89.1
ΔH = 167.8 - 158.9 = 8.9 kcal/mol